Molecules relaxed and distorted: calculated positions (Å); atoms in the order of the SMILES, hydrogens last

**C=CC/C=C\N(C)CS(C)(=O)=O**

5.80 eV higher:
| atom | x (Å) | y (Å) | z (Å) |
| --- | --- | --- | --- |
| C1 | -1.44 | 2.13 | 1.37 |
| C2 | -2.26 | 1.20 | 1.26 |
| C3 | -2.29 | 0.40 | 0.06 |
| C4 | -1.43 | 0.70 | -0.94 |
| C5 | -0.48 | 0.04 | -1.55 |
| N6 | 0.05 | -1.11 | -0.77 |
| C7 | 0.80 | -2.19 | -1.72 |
| C8 | 0.35 | -1.15 | 0.43 |
| S9 | 2.26 | -0.54 | 0.80 |
| C10 | 2.08 | 0.98 | 0.40 |
| O11 | 2.38 | -0.71 | 2.28 |
| O12 | 3.06 | -1.29 | 0.05 |
| H13 | -1.31 | 2.85 | 2.25 |
| H14 | -0.77 | 2.57 | 0.50 |
| H15 | -3.01 | 0.95 | 2.15 |
| H16 | -3.41 | 0.38 | -0.34 |
| H17 | -2.25 | -0.76 | 0.25 |
| H18 | -1.65 | 1.57 | -1.63 |
| H19 | 0.27 | 0.14 | -2.42 |
| H20 | 0.06 | -2.54 | -2.59 |
| H21 | 1.01 | -3.07 | -1.16 |
| H22 | 1.82 | -1.82 | -2.21 |
| H23 | 0.52 | -2.09 | 1.05 |
| H24 | -0.16 | -0.54 | 1.22 |
| H25 | 1.37 | 1.59 | 1.04 |
| H26 | 1.99 | 1.11 | -0.65 |
| H27 | 3.00 | 1.33 | 0.76 |

Relaxed:
| atom | x (Å) | y (Å) | z (Å) |
| --- | --- | --- | --- |
| C1 | -1.41 | 2.21 | 1.40 |
| C2 | -2.25 | 1.18 | 1.26 |
| C3 | -2.39 | 0.34 | 0.02 |
| C4 | -1.46 | 0.67 | -1.10 |
| C5 | -0.41 | -0.07 | -1.48 |
| N6 | 0.04 | -1.24 | -0.84 |
| C7 | 0.75 | -2.17 | -1.70 |
| C8 | 0.42 | -1.19 | 0.53 |
| S9 | 2.10 | -0.63 | 0.90 |
| C10 | 2.14 | 1.07 | 0.42 |
| O11 | 2.25 | -0.69 | 2.33 |
| O12 | 3.02 | -1.34 | 0.06 |
| H13 | -1.37 | 2.77 | 2.32 |
| H14 | -0.75 | 2.51 | 0.59 |
| H15 | -2.90 | 0.92 | 2.08 |
| H16 | -3.42 | 0.45 | -0.34 |
| H17 | -2.28 | -0.72 | 0.29 |
| H18 | -1.66 | 1.56 | -1.68 |
| H19 | 0.14 | 0.20 | -2.37 |
| H20 | 0.11 | -2.45 | -2.53 |
| H21 | 1.00 | -3.07 | -1.14 |
| H22 | 1.69 | -1.76 | -2.09 |
| H23 | 0.41 | -2.18 | 0.98 |
| H24 | -0.23 | -0.53 | 1.11 |
| H25 | 1.40 | 1.62 | 1.00 |
| H26 | 1.93 | 1.15 | -0.65 |
| H27 | 3.14 | 1.41 | 0.64 |

**CSc1ccc(-c2ccc([N+](=O)[O-])cc2)o1**

0.17 eV higher:
| atom | x (Å) | y (Å) | z (Å) |
| --- | --- | --- | --- |
| C1 | -3.95 | 2.38 | 0.41 |
| S2 | -4.05 | 1.30 | -1.04 |
| C3 | -2.89 | 0.10 | -0.60 |
| C4 | -3.01 | -1.23 | -0.32 |
| C5 | -1.70 | -1.72 | -0.10 |
| C6 | -0.85 | -0.66 | -0.25 |
| C7 | 0.59 | -0.51 | -0.13 |
| C8 | 1.37 | -1.59 | 0.30 |
| C9 | 2.74 | -1.46 | 0.41 |
| C10 | 3.33 | -0.24 | 0.09 |
| N11 | 4.78 | -0.10 | 0.21 |
| O12 | 5.27 | 0.99 | -0.07 |
| O13 | 5.42 | -1.07 | 0.59 |
| C14 | 2.58 | 0.84 | -0.34 |
| C15 | 1.20 | 0.70 | -0.45 |
| O16 | -1.57 | 0.46 | -0.56 |
| H17 | -4.62 | 3.21 | 0.22 |
| H18 | -4.27 | 1.85 | 1.30 |
| H19 | -2.94 | 2.75 | 0.53 |
| H20 | -3.94 | -1.77 | -0.29 |
| H21 | -1.42 | -2.73 | 0.14 |
| H22 | 0.90 | -2.53 | 0.56 |
| H23 | 3.43 | -2.36 | 0.78 |
| H24 | 3.07 | 1.77 | -0.58 |
| H25 | 0.60 | 1.53 | -0.79 |

Relaxed:
| atom | x (Å) | y (Å) | z (Å) |
| --- | --- | --- | --- |
| C1 | -3.95 | 2.38 | 0.41 |
| S2 | -4.05 | 1.30 | -1.04 |
| C3 | -2.89 | 0.10 | -0.60 |
| C4 | -3.01 | -1.23 | -0.32 |
| C5 | -1.70 | -1.72 | -0.10 |
| C6 | -0.85 | -0.66 | -0.25 |
| C7 | 0.59 | -0.51 | -0.13 |
| C8 | 1.37 | -1.59 | 0.30 |
| C9 | 2.74 | -1.46 | 0.41 |
| C10 | 3.33 | -0.24 | 0.09 |
| N11 | 4.78 | -0.10 | 0.21 |
| O12 | 5.27 | 0.99 | -0.07 |
| O13 | 5.42 | -1.07 | 0.59 |
| C14 | 2.58 | 0.84 | -0.34 |
| C15 | 1.20 | 0.70 | -0.45 |
| O16 | -1.57 | 0.46 | -0.56 |
| H17 | -4.62 | 3.21 | 0.22 |
| H18 | -4.27 | 1.85 | 1.30 |
| H19 | -2.94 | 2.75 | 0.53 |
| H20 | -3.94 | -1.77 | -0.29 |
| H21 | -1.42 | -2.73 | 0.14 |
| H22 | 0.90 | -2.53 | 0.56 |
| H23 | 3.36 | -2.28 | 0.74 |
| H24 | 3.07 | 1.77 | -0.58 |
| H25 | 0.60 | 1.53 | -0.79 |